# Electron affinities of radicals (computed, gas phase, 298.15 K, ±2 kJ/mol)

{"radical": "COC(=O)[CH]C=CC(=O)CC1CC1", "anion": "COC(=O)[CH-]C=CC(=O)CC1CC1", "electron_affinity_kj_per_mol": 249.3}
{"radical": "COC(=O)CC=CC(=O)[CH]C1CC1", "anion": "COC(=O)CC=CC(=O)[CH-]C1CC1", "electron_affinity_kj_per_mol": 188.2}
{"radical": "COC(=O)[CH]C=CC(=O)CCO", "anion": "COC(=O)[CH-]C=CC(=O)CCO", "electron_affinity_kj_per_mol": 269.4}
{"radical": "COC(=O)CC=CC(=O)[CH]CO", "anion": "COC(=O)CC=CC(=O)[CH-]CO", "electron_affinity_kj_per_mol": 237.9}
{"radical": "COC(=O)CC=CC(=O)CC[O]", "anion": "COC(=O)CC=CC(=O)CC[O-]", "electron_affinity_kj_per_mol": 230.6}
{"radical": "COC(=O)[CH]C=CC(=O)CF", "anion": "COC(=O)[CH-]C=CC(=O)CF", "electron_affinity_kj_per_mol": 259.1}
{"radical": "COC(=O)CC=CC(=O)[CH]F", "anion": "COC(=O)CC=CC(=O)[CH-]F", "electron_affinity_kj_per_mol": 197.2}
{"radical": "COC(=O)[CH]C=CC(=O)CN(C)C", "anion": "COC(=O)[CH-]C=CC(=O)CN(C)C", "electron_affinity_kj_per_mol": 241.4}
{"radical": "COC(=O)CC=CC(=O)[CH]N(C)C", "anion": "COC(=O)CC=CC(=O)[CH-]N(C)C", "electron_affinity_kj_per_mol": 143.3}
{"radical": "COC(=O)[CH]C=CC(=O)CNC(C)=O", "anion": "COC(=O)[CH-]C=CC(=O)CNC(C)=O", "electron_affinity_kj_per_mol": 275.1}
{"radical": "COC(=O)CC=CC(=O)[CH]NC(C)=O", "anion": "COC(=O)CC=CC(=O)[CH-]NC(C)=O", "electron_affinity_kj_per_mol": 206.3}
{"radical": "COC(=O)CC=CC(=O)C[N]C(C)=O", "anion": "COC(=O)CC=CC(=O)C[N-]C(C)=O", "electron_affinity_kj_per_mol": 272.8}
{"radical": "[CH2]C(=O)NCC(=O)C=CCC(=O)OC", "anion": "[CH2-]C(=O)NCC(=O)C=CCC(=O)OC", "electron_affinity_kj_per_mol": 178.6}
{"radical": "COC(=O)[CH]C=CC(=O)COC(C)=O", "anion": "COC(=O)[CH-]C=CC(=O)COC(C)=O", "electron_affinity_kj_per_mol": 254.2}
{"radical": "COC(=O)CC=CC(=O)[CH]OC(C)=O", "anion": "COC(=O)CC=CC(=O)[CH-]OC(C)=O", "electron_affinity_kj_per_mol": 214.4}
{"radical": "[CH2]C(=O)OCC(=O)C=CCC(=O)OC", "anion": "[CH2-]C(=O)OCC(=O)C=CCC(=O)OC", "electron_affinity_kj_per_mol": 213.1}
{"radical": "COC(=O)[CH]C=CC(=O)CS", "anion": "COC(=O)[CH-]C=CC(=O)CS", "electron_affinity_kj_per_mol": 272.4}
{"radical": "COC(=O)CC=CC(=O)[CH]S", "anion": "COC(=O)CC=CC(=O)[CH-]S", "electron_affinity_kj_per_mol": 198.5}
{"radical": "COC(=O)CC=CC(=O)C[S]", "anion": "COC(=O)CC=CC(=O)C[S-]", "electron_affinity_kj_per_mol": 252.9}
{"radical": "COC(=O)[CH]C=CC(=O)CS(C)(=O)=O", "anion": "COC(=O)[CH-]C=CC(=O)CS(C)(=O)=O", "electron_affinity_kj_per_mol": 290.0}
{"radical": "COC(=O)CC=CC(=O)[CH]S(C)(=O)=O", "anion": "COC(=O)CC=CC(=O)[CH-]S(C)(=O)=O", "electron_affinity_kj_per_mol": 323.1}
{"radical": "[CH2]S(=O)(=O)CC(=O)C=CCC(=O)OC", "anion": "[CH2-]S(=O)(=O)CC(=O)C=CCC(=O)OC", "electron_affinity_kj_per_mol": 248.3}
{"radical": "COC(=O)[CH]C=CC(=O)CSC", "anion": "COC(=O)[CH-]C=CC(=O)CSC", "electron_affinity_kj_per_mol": 253.4}
{"radical": "COC(=O)CC=CC(=O)[CH]SC", "anion": "COC(=O)CC=CC(=O)[CH-]SC", "electron_affinity_kj_per_mol": 206.0}
{"radical": "COC(=O)[CH]C=CC(=O)C[N+](=O)[O-]", "anion": "COC(=O)[CH-]C=CC(=O)C[N+](=O)[O-]", "electron_affinity_kj_per_mol": 292.3}
{"radical": "CO[CH]C(=O)C=CCC(=O)OC", "anion": "CO[CH-]C(=O)C=CCC(=O)OC", "electron_affinity_kj_per_mol": 175.9}
{"radical": "COCC(=O)C=C[CH]C(=O)OC", "anion": "COCC(=O)C=C[CH-]C(=O)OC", "electron_affinity_kj_per_mol": 244.9}
{"radical": "CO[CH]C(=O)C=CCC(C)=O", "anion": "CO[CH-]C(=O)C=CCC(C)=O", "electron_affinity_kj_per_mol": 180.5}
{"radical": "COCC(=O)C=C[CH]C(C)=O", "anion": "COCC(=O)C=C[CH-]C(C)=O", "electron_affinity_kj_per_mol": 253.3}
{"radical": "[CH2]C(=O)CC=CC(=O)COC", "anion": "[CH2-]C(=O)CC=CC(=O)COC", "electron_affinity_kj_per_mol": 222.5}